Effects of one substituent (computed, gas phase, 298.15 K, from a machine-learned potential, ±0.6 kcal/mol)

**Deprotonation enthalpy**

{"substituent": "chloro", "molecule": "COC(=O)c1c[nH]c(Cl)n1", "product": "COC(=O)c1c[n-]c(Cl)n1", "deprotonation_enthalpy_kcal_per_mol": 328.4}
{"substituent": "phenyl", "molecule": "COC(=O)c1c[nH]c(-c2ccccc2)n1", "product": "COC(=O)c1c[n-]c(-c2ccccc2)n1", "deprotonation_enthalpy_kcal_per_mol": 331.7}
{"substituent": "fluoro", "molecule": "COC(=O)c1c[nH]c(F)n1", "product": "COC(=O)c1c[n-]c(F)n1", "deprotonation_enthalpy_kcal_per_mol": 328.4}
{"substituent": "ethynyl", "molecule": "C#Cc1nc(C(=O)OC)c[nH]1", "product": "C#Cc1nc(C(=O)OC)c[n-]1", "deprotonation_enthalpy_kcal_per_mol": 331.6}
{"substituent": "methyl", "molecule": "COC(=O)c1c[nH]c(C)n1", "product": "COC(=O)c1c[n-]c(C)n1", "deprotonation_enthalpy_kcal_per_mol": 339.1}
{"substituent": "tert-butyl", "molecule": "COC(=O)c1c[nH]c(C(C)(C)C)n1", "product": "COC(=O)c1c[n-]c(C(C)(C)C)n1", "deprotonation_enthalpy_kcal_per_mol": 337.2}
{"substituent": "hydroxymethyl", "molecule": "COC(=O)c1c[nH]c(CO)n1", "product": "COC(=O)c1c[n-]c(CO)n1", "deprotonation_enthalpy_kcal_per_mol": 331.3}
{"substituent": "mercapto", "molecule": "COC(=O)c1c[nH]c(S)n1", "product": "COC(=O)c1c[n-]c(S)n1", "deprotonation_enthalpy_kcal_per_mol": 331.4}
{"substituent": "amino", "molecule": "COC(=O)c1c[nH]c(N)n1", "product": "COC(=O)c1c[n-]c(N)n1", "deprotonation_enthalpy_kcal_per_mol": 337.6}
{"substituent": "methylthio", "molecule": "COC(=O)c1c[nH]c(SC)n1", "product": "COC(=O)c1c[n-]c(SC)n1", "deprotonation_enthalpy_kcal_per_mol": 333.7}
{"substituent": "trifluoromethyl", "molecule": "COC(=O)c1c[nH]c(C(F)(F)F)n1", "product": "COC(=O)c1c[n-]c(C(F)(F)F)n1", "deprotonation_enthalpy_kcal_per_mol": 325.0}
{"substituent": "carboxy", "molecule": "COC(=O)c1c[nH]c(C(=O)O)n1", "product": "COC(=O)c1c[n-]c(C(=O)O)n1", "deprotonation_enthalpy_kcal_per_mol": 325.3}

**Proton affinity**

{"substituent": "methylsulfonyl", "molecule": "CS(=O)(=O)c1ccc2nc(C(=O)O)[nH]c2c1", "product": "CS(=O)(=O)c1ccc2[nH+]c(C(=O)O)[nH]c2c1", "proton_affinity_kcal_per_mol": 214.9}
{"substituent": "tert-butyl", "molecule": "CC(C)(C)c1ccc2nc(C(=O)O)[nH]c2c1", "product": "CC(C)(C)c1ccc2[nH+]c(C(=O)O)[nH]c2c1", "proton_affinity_kcal_per_mol": 224.5}
{"substituent": "hydroxymethyl", "molecule": "O=C(O)c1nc2ccc(CO)cc2[nH]1", "product": "O=C(O)c1[nH]c2cc(CO)ccc2[nH+]1", "proton_affinity_kcal_per_mol": 224.2}
{"substituent": "carboxy", "molecule": "O=C(O)c1ccc2nc(C(=O)O)[nH]c2c1", "product": "O=C(O)c1ccc2[nH+]c(C(=O)O)[nH]c2c1", "proton_affinity_kcal_per_mol": 217.8}
{"substituent": "isopropyl", "molecule": "CC(C)c1ccc2nc(C(=O)O)[nH]c2c1", "product": "CC(C)c1ccc2[nH+]c(C(=O)O)[nH]c2c1", "proton_affinity_kcal_per_mol": 224.0}
{"substituent": "trifluoromethyl", "molecule": "O=C(O)c1nc2ccc(C(F)(F)F)cc2[nH]1", "product": "O=C(O)c1[nH]c2cc(C(F)(F)F)ccc2[nH+]1", "proton_affinity_kcal_per_mol": 215.1}
{"substituent": "nitro", "molecule": "O=C(O)c1nc2ccc([N+](=O)[O-])cc2[nH]1", "product": "O=C(O)c1[nH]c2cc([N+](=O)[O-])ccc2[nH+]1", "proton_affinity_kcal_per_mol": 211.9}
{"substituent": "methoxycarbonyl", "molecule": "COC(=O)c1ccc2nc(C(=O)O)[nH]c2c1", "product": "COC(=O)c1ccc2[nH+]c(C(=O)O)[nH]c2c1", "proton_affinity_kcal_per_mol": 219.5}
{"substituent": "acetamido", "molecule": "CC(=O)Nc1ccc2nc(C(=O)O)[nH]c2c1", "product": "CC(=O)Nc1ccc2[nH+]c(C(=O)O)[nH]c2c1", "proton_affinity_kcal_per_mol": 224.4}
{"substituent": "bromo", "molecule": "O=C(O)c1nc2ccc(Br)cc2[nH]1", "product": "O=C(O)c1[nH]c2cc(Br)ccc2[nH+]1", "proton_affinity_kcal_per_mol": 218.1}
{"substituent": "methyl", "molecule": "Cc1ccc2nc(C(=O)O)[nH]c2c1", "product": "Cc1ccc2[nH+]c(C(=O)O)[nH]c2c1", "proton_affinity_kcal_per_mol": 223.3}
{"substituent": "cyano", "molecule": "N#Cc1ccc2nc(C(=O)O)[nH]c2c1", "product": "N#Cc1ccc2[nH+]c(C(=O)O)[nH]c2c1", "proton_affinity_kcal_per_mol": 212.4}

{"substituent": "methoxycarbonyl", "molecule": "COC(=O)C(N)C(=O)OCC(N)=O", "product": "COC(=O)C(N)C(=[OH+])OCC(N)=O", "proton_affinity_kcal_per_mol": 208.5}
{"substituent": "vinyl", "molecule": "C=CC(N)C(=O)OCC(N)=O", "product": "C=CC(N)C(=[OH+])OCC(N)=O", "proton_affinity_kcal_per_mol": 213.2}
{"substituent": "phenyl", "molecule": "NC(=O)COC(=O)C(N)c1ccccc1", "product": "NC(=O)COC(=[OH+])C(N)c1ccccc1", "proton_affinity_kcal_per_mol": 213.7}
{"substituent": "ethyl", "molecule": "CCC(N)C(=O)OCC(N)=O", "product": "CCC(N)C(=[OH+])OCC(N)=O", "proton_affinity_kcal_per_mol": 215.0}
{"substituent": "cyano", "molecule": "N#CC(N)C(=O)OCC(N)=O", "product": "N#CC(N)C(=[OH+])OCC(N)=O", "proton_affinity_kcal_per_mol": 198.9}
{"substituent": "benzyl", "molecule": "NC(=O)COC(=O)C(N)Cc1ccccc1", "product": "NC(=O)COC(=[OH+])C(N)Cc1ccccc1", "proton_affinity_kcal_per_mol": 213.7}
{"substituent": "hydroxymethyl", "molecule": "NC(=O)COC(=O)C(N)CO", "product": "NC(=O)COC(=[OH+])C(N)CO", "proton_affinity_kcal_per_mol": 210.5}
{"substituent": "methyl", "molecule": "CC(N)C(=O)OCC(N)=O", "product": "CC(N)C(=[OH+])OCC(N)=O", "proton_affinity_kcal_per_mol": 213.5}
{"substituent": "methylthio", "molecule": "CSC(N)C(=O)OCC(N)=O", "product": "CSC(N)C(=[OH+])OCC(N)=O", "proton_affinity_kcal_per_mol": 206.1}
{"substituent": "ethynyl", "molecule": "C#CC(N)C(=O)OCC(N)=O", "product": "C#CC(N)C(=[OH+])OCC(N)=O", "proton_affinity_kcal_per_mol": 209.2}
{"substituent": "mercapto", "molecule": "NC(=O)COC(=O)C(N)S", "product": "NC(=O)COC(=[OH+])C(N)S", "proton_affinity_kcal_per_mol": 206.5}
{"substituent": "H", "molecule": "NCC(=O)OCC(N)=O", "product": "NCC(=[OH+])OCC(N)=O", "proton_affinity_kcal_per_mol": 211.1}